**Electron affinities of radicals, computed (gas phase, 298.15 K, from a machine-learned potential, ±2 kJ/mol)**

radical                        anion                           electron affinity (kJ/mol)
NC(=O)N1CC[N]C1                NC(=O)N1CC[N-]C1                133.9
[NH]C(=O)N1CCNC1               [NH-]C(=O)N1CCNC1               252.9
NC(=O)[N]N(B(O)O)c1cccc(F)c1   NC(=O)[N-]N(B(O)O)c1cccc(F)c1   264.2
[NH]C(=O)NN(B(O)O)c1cccc(F)c1  [NH-]C(=O)NN(B(O)O)c1cccc(F)c1  319.4
NC(=O)NN(B([O])O)c1cccc(F)c1   NC(=O)NN(B([O-])O)c1cccc(F)c1   319.7
[NH]C(=O)NS(=O)(=O)c1ccno1     [NH-]C(=O)NS(=O)(=O)c1ccno1     368.1
NC(=O)[N]S(=O)(=O)c1ccno1      NC(=O)[N-]S(=O)(=O)c1ccno1      430.1